**Tautomers, computed (isolated molecules, 298.15 K, machine-learned potential, ±0.6 kcal/mol)**

tautomer A: tautomer B | ΔH (A to B) (kcal/mol) | ΔG (A to B) (kcal/mol)
CCc1cccc(NC=C(C)O)c1: CCc1cccc(NCC(C)=O)c1 | -6.9 | -7.6
C=C(O)CNc1cccc(CC)c1: CCc1cccc(NCC(C)=O)c1 | -11.3 | -12.4
CCc1cccc(N=CC(C)O)c1: CCc1cccc(NCC(C)=O)c1 | -7.8 | -8.4
C=C(O)Oc1cc(Br)nc(N(C)C)n1: CC(=O)Oc1cc(Br)nc(N(C)C)n1 | -20.0 | -21.1